Bond dissociation enthalpies, calculated (isolated molecules, 298.15 K, ±2 kJ/mol)

C#Cc1cc(CC)no1

bond: radicals formed, bond dissociation enthalpy (kJ/mol)
C-C: [C]#C + CCc1c[c]on1, 602
C-H: [C]#Cc1cc(CC)no1 + hydrogen atom ([H]), 548
C-H: C#Cc1[c]c(CC)no1 + hydrogen atom ([H]), 508
C-C: C#Cc1c[c]no1 + ethyl radical ([CH2]C), 456
C-H: C#Cc1cc(C[CH2])no1 + hydrogen atom ([H]), 426
C-H: C#Cc1cc([CH]C)no1 + hydrogen atom ([H]), 376
C-C: C#Cc1cc([CH2])no1 + methyl radical ([CH3]), 340

C#Cc1cc(CC)on1

C-C: [C]#C + CCc1c[c]no1, 591
C-H: [C]#Cc1cc(CC)on1 + hydrogen atom ([H]), 561
C-H: C#Cc1[c]c(CC)on1 + hydrogen atom ([H]), 510
C-C: C#Cc1c[c]on1 + ethyl radical ([CH2]C), 468
C-H: C#Cc1cc(C[CH2])on1 + hydrogen atom ([H]), 428
C-H: C#Cc1cc([CH]C)on1 + hydrogen atom ([H]), 363
C-C: C#Cc1cc([CH2])on1 + methyl radical ([CH3]), 326

C#Cc1cc(Cc2ccccc2)no1

C-C: [C]#C + [c]1cc(Cc2ccccc2)no1, 602
C-H: [C]#Cc1cc(Cc2ccccc2)no1 + hydrogen atom ([H]), 549
C-H: C#Cc1[c]c(Cc2ccccc2)no1 + hydrogen atom ([H]), 510
C-H: C#Cc1cc(Cc2cc[c]cc2)no1 + hydrogen atom ([H]), 473
C-H: C#Cc1cc(Cc2[c]cccc2)no1 + hydrogen atom ([H]), 471
C-H: C#Cc1cc(Cc2c[c]ccc2)no1 + hydrogen atom ([H]), 471
C-C: C#Cc1c[c]no1 + benzyl radical ([CH2]c1ccccc1), 408
C-C: C#Cc1cc([CH2])no1 + phenyl radical ([c]1ccccc1), 394
C-H: C#Cc1cc([CH]c2ccccc2)no1 + hydrogen atom ([H]), 348

C#Cc1cc(Cc2ccccc2)on1

C-C: [C]#C + [c]1cc(Cc2ccccc2)on1, 592
C-H: [C]#Cc1cc(Cc2ccccc2)on1 + hydrogen atom ([H]), 558
C-H: C#Cc1[c]c(Cc2ccccc2)on1 + hydrogen atom ([H]), 513
C-H: C#Cc1cc(Cc2cc[c]cc2)on1 + hydrogen atom ([H]), 473
C-H: C#Cc1cc(Cc2[c]cccc2)on1 + hydrogen atom ([H]), 473
C-H: C#Cc1cc(Cc2c[c]ccc2)on1 + hydrogen atom ([H]), 472
C-C: C#Cc1c[c]on1 + benzyl radical ([CH2]c1ccccc1), 419
C-C: C#Cc1cc([CH2])on1 + phenyl radical ([c]1ccccc1), 380
C-H: C#Cc1cc([CH]c2ccccc2)on1 + hydrogen atom ([H]), 344